Calculated acidities (isolated molecules, 298.15 K, machine-learned potential, ±0.5 kcal/mol)

OCc1cccc(C=NO)c1:

ion formed	atom	deprotonation enthalpy (kcal/mol)
[O-]N=Cc1cccc(CO)c1	O	350.6
[O-]Cc1cccc(C=NO)c1	O	365.4

O=C(CS)OCC(F)(F)F:

ion formed	atom	deprotonation enthalpy (kcal/mol)
O=C(C[S-])OCC(F)(F)F	S	339.3
O=C([CH-]S)OCC(F)(F)F	C	349.4